Bond lengths and angles of C[C@@H](C1CCCCC1)n1cnnn1, computed (gas phase, atoms numbered as in the SMILES, hydrogens last)

| bond | length (Å) |
| --- | --- |
| C1-C2 | 1.521 |
| C2-C3 | 1.532 |
| C3-C4 | 1.529 |
| C4-C5 | 1.525 |
| C5-C6 | 1.523 |
| C6-C7 | 1.523 |
| C7-C8 | 1.526 |
| C2-N9 | 1.463 |
| N9:C10 | 1.338 |
| C10:N11 | 1.315 |
| N11:N12 | 1.356 |
| N12:N13 | 1.294 |
| C8-C3 | 1.529 |
| N13:N9 | 1.342 |

| angle | value (degrees) |
| --- | --- |
| C1-C2-C3 | 114.4 |
| C1-C2-N9 | 108.9 |
| C3-C2-N9 | 109.6 |
| C2-C3-C4 | 111.1 |
| C2-C3-C8 | 111.2 |
| C4-C3-C8 | 110.1 |
| C3-C4-C5 | 111.8 |
| C4-C5-C6 | 111.2 |
| C5-C6-C7 | 110.6 |
| C6-C7-C8 | 111.6 |
| C7-C8-C3 | 111.5 |
| C2-N9-C10 | 130.8 |
| C2-N9-N13 | 121.3 |
| C10-N9-N13 | 107.8 |